Conformers, computed (isolated molecules, atoms numbered as in the SMILES, hydrogens last, from a machine-learned potential, ±0.4 kJ/mol):

COC(=O)[C@@]1(NC(=O)N2CCC2)CC[C@@H](NN)CC1

{"conformer": "1", "shape": "C1-O2-C3-O4 -1°; O2-C3-C5-N6 171°; C3-C5-N6-C7 173°; C5-N6-C7-O8 9°; N6-C7-N9-C10 -156°; C3 on C5 axial; N6 on C5 equatorial; N16 on C15 equatorial; hydrogen bond N6-H···O4 2.07 Å", "delta_e_kj_per_mol": 0.00}
{"conformer": "2", "shape": "C1-O2-C3-O4 -6°; O2-C3-C5-N6 -43°; C3-C5-N6-C7 -45°; C5-N6-C7-O8 -12°; N6-C7-N9-C10 157°; C3 on C5 axial; N6 on C5 equatorial; N16 on C15 equatorial", "delta_e_kj_per_mol": 0.61}
{"conformer": "3", "shape": "C1-O2-C3-O4 -6°; O2-C3-C5-N6 -42°; C3-C5-N6-C7 -45°; C5-N6-C7-O8 -12°; N6-C7-N9-C10 157°; C3 on C5 axial; N6 on C5 equatorial; N16 on C15 equatorial", "delta_e_kj_per_mol": 2.09}
{"conformer": "4", "shape": "C1-O2-C3-O4 3°; O2-C3-C5-N6 147°; C3-C5-N6-C7 -52°; C5-N6-C7-O8 -12°; N6-C7-N9-C10 158°; C3 on C5 equatorial; N6 on C5 axial; N16 on C15 axial", "delta_e_kj_per_mol": 5.08}
{"conformer": "5", "shape": "C1-O2-C3-O4 5°; O2-C3-C5-N6 131°; C3-C5-N6-C7 -48°; C5-N6-C7-O8 -12°; N6-C7-N9-C10 158°; C3 on C5 axial; N6 on C5 equatorial; N16 on C15 equatorial", "delta_e_kj_per_mol": 5.18}

COC(=O)[C@]1(NC(=O)Nc2cn[nH]n2)SC[C@H](Cl)[C@]1(C)N

{"conformer": "1", "shape": "C1-O2-C3-O4 -3°; O2-C3-C5-N6 -40°; C3-C5-N6-C7 -55°; C5-N6-C7-O8 8°; N6-C7-N9-C10 7°; hydrogen bond N6-H···N14 1.95 Å", "delta_e_kj_per_mol": 0.00}
{"conformer": "2", "shape": "C1-O2-C3-O4 -5°; O2-C3-C5-N6 -125°; C3-C5-N6-C7 37°; C5-N6-C7-O8 14°; N6-C7-N9-C10 -178°", "delta_e_kj_per_mol": 4.05}
{"conformer": "3", "shape": "C1-O2-C3-O4 -1°; O2-C3-C5-N6 -36°; C3-C5-N6-C7 -55°; C5-N6-C7-O8 -6°; N6-C7-N9-C10 179°", "delta_e_kj_per_mol": 6.46}
{"conformer": "4", "shape": "C1-O2-C3-O4 -5°; O2-C3-C5-N6 128°; C3-C5-N6-C7 180°; C5-N6-C7-O8 -4°; N6-C7-N9-C10 -1°; hydrogen bond N6-H···N14 1.95 Å", "delta_e_kj_per_mol": 8.85}

COC(=O)[C@]1(NC(=O)Nc2cn[nH]n2)SC[C@H](Cl)[C@@]1(C)N

{"conformer": "1", "shape": "C1-O2-C3-O4 -6°; O2-C3-C5-N6 -42°; C3-C5-N6-C7 -49°; C5-N6-C7-O8 -7°; N6-C7-N9-C10 178°; hydrogen bond N6-H···N21 2.07 Å", "delta_e_kj_per_mol": 0.00}
{"conformer": "2", "shape": "C1-O2-C3-O4 -6°; O2-C3-C5-N6 -43°; C3-C5-N6-C7 -52°; C5-N6-C7-O8 -3°; N6-C7-N9-C10 -2°; hydrogen bond N6-H···N14 2.04 Å", "delta_e_kj_per_mol": 1.78}
{"conformer": "3", "shape": "C1-O2-C3-O4 -2°; O2-C3-C5-N6 -79°; C3-C5-N6-C7 -68°; C5-N6-C7-O8 -173°; N6-C7-N9-C10 -176°; hydrogen bond N6-H···N21 2.12 Å; hydrogen bond N9-H···O4 2.12 Å", "delta_e_kj_per_mol": 9.41}
{"conformer": "4", "shape": "C1-O2-C3-O4 -6°; O2-C3-C5-N6 -42°; C3-C5-N6-C7 -49°; C5-N6-C7-O8 -9°; N6-C7-N9-C10 10°; hydrogen bond N6-H···N21 2.07 Å", "delta_e_kj_per_mol": 9.82}
{"conformer": "5", "shape": "C1-O2-C3-O4 -8°; O2-C3-C5-N6 -46°; C3-C5-N6-C7 -51°; C5-N6-C7-O8 10°; N6-C7-N9-C10 5°; hydrogen bond N6-H···N14 1.94 Å", "delta_e_kj_per_mol": 15.49}

COC(=O)[C@]1(NC(=O)Nc2cn[nH]n2)SC[C@@H](Cl)[C@]1(C)N

{"conformer": "1", "shape": "C1-O2-C3-O4 -7°; O2-C3-C5-N6 174°; C3-C5-N6-C7 58°; C5-N6-C7-O8 27°; N6-C7-N9-C10 -174°; hydrogen bond N21-H···O8 2.05 Å", "delta_e_kj_per_mol": 0.00}
{"conformer": "2", "shape": "C1-O2-C3-O4 -8°; O2-C3-C5-N6 -39°; C3-C5-N6-C7 -56°; C5-N6-C7-O8 13°; N6-C7-N9-C10 -179°", "delta_e_kj_per_mol": 0.84}
{"conformer": "3", "shape": "C1-O2-C3-O4 5°; O2-C3-C5-N6 -13°; C3-C5-N6-C7 67°; C5-N6-C7-O8 13°; N6-C7-N9-C10 -177°; hydrogen bond N21-H···O8 2.06 Å", "delta_e_kj_per_mol": 3.43}
{"conformer": "4", "shape": "C1-O2-C3-O4 -9°; O2-C3-C5-N6 -122°; C3-C5-N6-C7 41°; C5-N6-C7-O8 3°; N6-C7-N9-C10 2°; hydrogen bond N6-H···N14 1.97 Å", "delta_e_kj_per_mol": 7.20}

COC(=O)[C@]1(NC(=O)Nc2cn[nH]n2)SC[C@@H](Cl)[C@@]1(C)N

{"conformer": "1", "shape": "C1-O2-C3-O4 -5°; O2-C3-C5-N6 -22°; C3-C5-N6-C7 -61°; C5-N6-C7-O8 4°; N6-C7-N9-C10 1°; hydrogen bond N6-H···N14 2.04 Å", "delta_e_kj_per_mol": 0.00}
{"conformer": "2", "shape": "C1-O2-C3-O4 3°; O2-C3-C5-N6 163°; C3-C5-N6-C7 -67°; C5-N6-C7-O8 5°; N6-C7-N9-C10 -179°; hydrogen bond N6-H···N21 2.08 Å", "delta_e_kj_per_mol": 3.76}
{"conformer": "3", "shape": "C1-O2-C3-O4 2°; O2-C3-C5-N6 163°; C3-C5-N6-C7 -63°; C5-N6-C7-O8 -1°; N6-C7-N9-C10 -4°; hydrogen bond N6-H···N14 2.03 Å", "delta_e_kj_per_mol": 4.90}
{"conformer": "4", "shape": "C1-O2-C3-O4 -5°; O2-C3-C5-N6 -18°; C3-C5-N6-C7 -66°; C5-N6-C7-O8 6°; N6-C7-N9-C10 -7°; hydrogen bond N6-H···N21 2.09 Å", "delta_e_kj_per_mol": 5.38}
{"conformer": "5", "shape": "C1-O2-C3-O4 3°; O2-C3-C5-N6 37°; C3-C5-N6-C7 46°; C5-N6-C7-O8 -1°; N6-C7-N9-C10 179°", "delta_e_kj_per_mol": 7.68}

COC(=O)[C@]1(NC(=O)c2cc[nH]c2)CCN[C@H]1C#Cc1cnno1

{"conformer": "1", "shape": "C1-O2-C3-O4 0°; O2-C3-C5-N6 172°; C3-C5-N6-C7 170°; C5-N6-C7-O8 18°; N6-C7-C9-C10 -179°; hydrogen bond N16-H···O8 2.15 Å", "delta_e_kj_per_mol": 0.00}
{"conformer": "2", "shape": "C1-O2-C3-O4 0°; O2-C3-C5-N6 -12°; C3-C5-N6-C7 173°; C5-N6-C7-O8 17°; N6-C7-C9-C10 -160°; hydrogen bond N16-H···O8 2.14 Å", "delta_e_kj_per_mol": 6.43}
{"conformer": "3", "shape": "C1-O2-C3-O4 -1°; O2-C3-C5-N6 174°; C3-C5-N6-C7 -166°; C5-N6-C7-O8 2°; N6-C7-C9-C10 9°; hydrogen bond N6-H···O4 2.08 Å", "delta_e_kj_per_mol": 12.73}
{"conformer": "4", "shape": "C1-O2-C3-O4 1°; O2-C3-C5-N6 165°; C3-C5-N6-C7 -63°; C5-N6-C7-O8 -13°; N6-C7-C9-C10 -178°", "delta_e_kj_per_mol": 14.45}
{"conformer": "5", "shape": "C1-O2-C3-O4 -6°; O2-C3-C5-N6 -32°; C3-C5-N6-C7 -57°; C5-N6-C7-O8 7°; N6-C7-C9-C10 169°", "delta_e_kj_per_mol": 19.28}